Calculated conformers (isolated molecules, atoms numbered as in the SMILES, hydrogens last, ±0.1 kcal/mol)

C=C[C@@H](N/C=C\Oc1ccccc1)c1cccs1

conformer,shape,energy above the lowest (kcal/mol)
1,C1-C2-C3-N4 6°; C2-C3-N4-C5 -170°; C3-N4-C5-C6 -131°; C5-C6-O7-C8 115°; C6-O7-C8-C9 -22°,0.00
2,C1-C2-C3-N4 13°; C2-C3-N4-C5 -179°; C3-N4-C5-C6 28°; C5-C6-O7-C8 -136°; C6-O7-C8-C9 22°,1.03
3,C1-C2-C3-N4 -143°; C2-C3-N4-C5 62°; C3-N4-C5-C6 149°; C5-C6-O7-C8 -69°; C6-O7-C8-C9 -13°,1.28
4,C1-C2-C3-N4 120°; C2-C3-N4-C5 -66°; C3-N4-C5-C6 156°; C5-C6-O7-C8 75°; C6-O7-C8-C9 0°,1.71
5,C1-C2-C3-N4 116°; C2-C3-N4-C5 -173°; C3-N4-C5-C6 141°; C5-C6-O7-C8 -76°; C6-O7-C8-C9 176°,1.95

C=C[C@@H](N/C=C/P(C)C)C(C)=O

conformer,shape,energy above the lowest (kcal/mol)
1,C1-C2-C3-N4 128°; C2-C3-N4-C5 -82°; C3-N4-C5-C6 11°; C5-C6-P7-C8 131°; C2-C3-C10-C11 64°,0.00
2,C1-C2-C3-N4 7°; C2-C3-N4-C5 -174°; C3-N4-C5-C6 9°; C5-C6-P7-C8 130°; C2-C3-C10-C11 -93°,1.55
3,C1-C2-C3-N4 -10°; C2-C3-N4-C5 -79°; C3-N4-C5-C6 -160°; C5-C6-P7-C8 129°; C2-C3-C10-C11 50°,1.88
4,C1-C2-C3-N4 123°; C2-C3-N4-C5 -53°; C3-N4-C5-C6 162°; C5-C6-P7-C8 131°; C2-C3-C10-C11 76°,1.93
5,C1-C2-C3-N4 117°; C2-C3-N4-C5 64°; C3-N4-C5-C6 15°; C5-C6-P7-C8 131°; C2-C3-C10-C11 -169°,3.48

C=C[C@@H](N/C=C\P(C)C)C(C)=O

conformer,shape,energy above the lowest (kcal/mol)
1,C1-C2-C3-N4 125°; C2-C3-N4-C5 -55°; C3-N4-C5-C6 160°; C5-C6-P7-C8 -137°; C2-C3-C10-C11 78°,0.00
2,C1-C2-C3-N4 -1°; C2-C3-N4-C5 -83°; C3-N4-C5-C6 149°; C5-C6-P7-C8 -137°; C2-C3-C10-C11 -105°,0.25
3,C1-C2-C3-N4 -141°; C2-C3-N4-C5 -172°; C3-N4-C5-C6 -148°; C5-C6-P7-C8 -120°; C2-C3-C10-C11 -86°,0.31
4,C1-C2-C3-N4 -13°; C2-C3-N4-C5 -173°; C3-N4-C5-C6 152°; C5-C6-P7-C8 122°; C2-C3-C10-C11 -85°,0.50
5,C1-C2-C3-N4 -12°; C2-C3-N4-C5 -173°; C3-N4-C5-C6 155°; C5-C6-P7-C8 120°; C2-C3-C10-C11 -85°,0.51

C=C[C@@H](N/C=C/P(C)C)C(N)=O

conformer,shape,energy above the lowest (kcal/mol)
1,C1-C2-C3-N4 127°; C2-C3-N4-C5 -165°; C3-N4-C5-C6 -15°; C5-C6-P7-C8 -130°; C2-C3-C10-N11 -88°,0.00
2,C1-C2-C3-N4 126°; C2-C3-N4-C5 -74°; C3-N4-C5-C6 -156°; C5-C6-P7-C8 128°; C2-C3-C10-N11 41°,0.89
3,C1-C2-C3-N4 103°; C2-C3-N4-C5 -76°; C3-N4-C5-C6 146°; C5-C6-P7-C8 131°; C2-C3-C10-N11 -151°,3.13
4,C1-C2-C3-N4 110°; C2-C3-N4-C5 59°; C3-N4-C5-C6 -148°; C5-C6-P7-C8 131°; C2-C3-C10-N11 -164°,3.43

C=C[C@@H](N/C=C\P(C)C)C(N)=O

conformer,shape,energy above the lowest (kcal/mol)
1,C1-C2-C3-N4 -7°; C2-C3-N4-C5 -166°; C3-N4-C5-C6 150°; C5-C6-P7-C8 123°; C2-C3-C10-N11 -101°,0.00
2,C1-C2-C3-N4 15°; C2-C3-N4-C5 57°; C3-N4-C5-C6 -153°; C5-C6-P7-C8 -125°; C2-C3-C10-N11 -154°,0.18
3,C1-C2-C3-N4 126°; C2-C3-N4-C5 -71°; C3-N4-C5-C6 -155°; C5-C6-P7-C8 138°; C2-C3-C10-N11 42°,0.35
4,C1-C2-C3-N4 105°; C2-C3-N4-C5 -75°; C3-N4-C5-C6 145°; C5-C6-P7-C8 -135°; C2-C3-C10-N11 -153°,1.10
5,C1-C2-C3-N4 14°; C2-C3-N4-C5 -164°; C3-N4-C5-C6 24°; C5-C6-P7-C8 86°; C2-C3-C10-N11 111°,2.02

C=C[C@@H](N/C=C/P(C)C)[N+](=O)[O-]

conformer,shape,energy above the lowest (kcal/mol)
1,C1-C2-C3-N4 17°; C2-C3-N4-C5 -174°; C3-N4-C5-C6 10°; C5-C6-P7-C8 130°; C2-C3-N10-O11 83°,0.00
2,C1-C2-C3-N4 133°; C2-C3-N4-C5 -179°; C3-N4-C5-C6 10°; C5-C6-P7-C8 -131°; C2-C3-N10-O11 97°,0.26
3,C1-C2-C3-N4 16°; C2-C3-N4-C5 -175°; C3-N4-C5-C6 10°; C5-C6-P7-C8 117°; C2-C3-N10-O11 -94°,1.74
4,C1-C2-C3-N4 -125°; C2-C3-N4-C5 49°; C3-N4-C5-C6 160°; C5-C6-P7-C8 -132°; C2-C3-N10-O11 89°,3.22